## Computed bond dissociation enthalpies (gas phase, 298.15 K, ±2 kJ/mol)

### O=C(NC1CCC2CCNCCCC21)c1cnc2ccccc2c1

bond: radicals formed; bond dissociation enthalpy (kJ/mol)
C-H: O=C(NC1CCC2CCN[CH]CCC21)c1cnc2ccccc2c1 + hydrogen atom ([H]); 374.4
C-H: O=C(NC1CCC2CCNCCC[C]21)c1cnc2ccccc2c1 + hydrogen atom ([H]); 381.8
N-H: O=C(NC1CCC2CC[N]CCCC21)c1cnc2ccccc2c1 + hydrogen atom ([H]); 385.1
C-H: O=C(N[C]1CCC2CCNCCCC12)c1cnc2ccccc2c1 + hydrogen atom ([H]); 389.0
C-H: O=C(NC1CCC2C[CH]NCCCC21)c1cnc2ccccc2c1 + hydrogen atom ([H]); 390.6
C-H: O=C(NC1CC[C]2CCNCCCC21)c1cnc2ccccc2c1 + hydrogen atom ([H]); 393.0
C-N: [NH]C(=O)c1cnc2ccccc2c1 + [CH]1CCC2CCNCCCC12; 397.4
C-H: O=C(NC1CCC2CCNCC[CH]C21)c1cnc2ccccc2c1 + hydrogen atom ([H]); 408.2
C-H: O=C(NC1C[CH]C2CCNCCCC21)c1cnc2ccccc2c1 + hydrogen atom ([H]); 408.6
C-H: O=C(NC1CCC2CCNC[CH]CC21)c1cnc2ccccc2c1 + hydrogen atom ([H]); 408.7
C-N: O=[C]c1cnc2ccccc2c1 + [NH]C1CCC2CCNCCCC12; 409.1
C-H: O=C(NC1[CH]CC2CCNCCCC21)c1cnc2ccccc2c1 + hydrogen atom ([H]); 416.2
C-H: O=C(NC1CCC2[CH]CNCCCC21)c1cnc2ccccc2c1 + hydrogen atom ([H]); 416.4
C-C: O=[C]NC1CCC2CCNCCCC21 + [c]1cnc2ccccc2c1; 425.3
C-H: O=C(NC1CCC2CCNCCCC21)c1[c]nc2ccccc2c1 + hydrogen atom ([H]); 431.8
N-H: O=C([N]C1CCC2CCNCCCC21)c1cnc2ccccc2c1 + hydrogen atom ([H]); 440.6
C-H: O=C(NC1CCC2CCNCCCC21)c1cnc2c[c]ccc2c1 + hydrogen atom ([H]); 471.5
C-H: O=C(NC1CCC2CCNCCCC21)c1cnc2cc[c]cc2c1 + hydrogen atom ([H]); 473.0
C-H: O=C(NC1CCC2CCNCCCC21)c1[c]c2ccccc2nc1 + hydrogen atom ([H]); 473.0
C-H: O=C(NC1CCC2CCNCCCC21)c1cnc2ccc[c]c2c1 + hydrogen atom ([H]); 473.5
C-H: O=C(NC1CCC2CCNCCCC21)c1cnc2[c]cccc2c1 + hydrogen atom ([H]); 480.8

### CCC(O)=CS(C)(=O)=O

C-S: CCC(O)=C[S](=O)=O + methyl radical ([CH3]); 302.7
C-C: methyl radical ([CH3]) + [CH2]C(O)=CS(C)(=O)=O; 337.1
C-H: C[CH]C(O)=CS(C)(=O)=O + hydrogen atom ([H]); 371.3
C-S: [CH]=C(O)CC + C[S](=O)=O; 378.9
O-H: CCC([O])=CS(C)(=O)=O + hydrogen atom ([H]); 401.0
C-H: [CH2]CC(O)=CS(C)(=O)=O + hydrogen atom ([H]); 427.4
C-C: ethyl radical ([CH2]C) + CS(=O)(=O)C=[C]O; 429.4
C-H: [CH2]S(=O)(=O)C=C(O)CC + hydrogen atom ([H]); 433.5
C-O: CC[C]=CS(C)(=O)=O + hydroxyl radical ([OH]); 482.4
C-H: CCC(O)=[C]S(C)(=O)=O + hydrogen atom ([H]); 482.4

### CC(C)(C)CSCF

C-S: CC(C)(C)C[S] + [CH2]F; 310.9
C-S: [CH2]C(C)(C)C + FC[S]; 311.7
C-C: tert-butyl radical (C[C](C)C) + [CH2]SCF; 338.7
C-C: methyl radical ([CH3]) + C[C](C)CSCF; 358.5
C-H: CC(C)(C)[CH]SCF + hydrogen atom ([H]); 395.1
C-H: CC(C)(C)CS[CH]F + hydrogen atom ([H]); 399.5
C-H: [CH2]C(C)(C)CSCF + hydrogen atom ([H]); 427.8
C-F: [CH2]SCC(C)(C)C + fluorine atom ([F]); 437.6

### CCC=Cc1cccc(NC(C)=O)c1

C-C: methyl radical ([CH3]) + [CH2]C=Cc1cccc(NC(C)=O)c1; 295.3
C-H: C[CH]C=Cc1cccc(NC(C)=O)c1 + hydrogen atom ([H]); 338.0
C-N: CCC=Cc1cccc([NH])c1 + acetyl radical (C[C]=O); 347.7
C-C: CCC=Cc1cccc(N[C]=O)c1 + methyl radical ([CH3]); 367.0
N-H: CCC=Cc1cccc([N]C(C)=O)c1 + hydrogen atom ([H]); 403.0
C-H: [CH2]C(=O)Nc1cccc(C=CCC)c1 + hydrogen atom ([H]); 409.4
C-C: ethyl radical ([CH2]C) + [CH]=Cc1cccc(NC(C)=O)c1; 420.8
C-H: [CH2]CC=Cc1cccc(NC(C)=O)c1 + hydrogen atom ([H]); 426.6
C-H: CCC=[C]c1cccc(NC(C)=O)c1 + hydrogen atom ([H]); 437.4
C-H: CC[C]=Cc1cccc(NC(C)=O)c1 + hydrogen atom ([H]); 453.2
C-N: CCC=Cc1c[c]ccc1 + CC([NH])=O; 459.6
C-H: CCC=Cc1[c]c(NC(C)=O)ccc1 + hydrogen atom ([H]); 469.7
C-H: CCC=Cc1c[c]cc(NC(C)=O)c1 + hydrogen atom ([H]); 471.8
C-H: CCC=Cc1cc[c]c(NC(C)=O)c1 + hydrogen atom ([H]); 473.8
C-H: CCC=Cc1[c]ccc(NC(C)=O)c1 + hydrogen atom ([H]); 475.3
C-C: [CH]=CCC + CC(=O)Nc1c[c]ccc1; 490.5

### CC(=O)Nc1oc(-c2ccccc2)cc1Br

C-N: acetyl radical (C[C]=O) + [NH]c1oc(-c2ccccc2)cc1Br; 282.7
N-H: CC(=O)[N]c1oc(-c2ccccc2)cc1Br + hydrogen atom ([H]); 345.8
C-Br: CC(=O)Nc1[c]cc(-c2ccccc2)o1 + bromine atom ([Br]); 366.4
C-C: methyl radical ([CH3]) + O=[C]Nc1oc(-c2ccccc2)cc1Br; 380.1
C-H: [CH2]C(=O)Nc1oc(-c2ccccc2)cc1Br + hydrogen atom ([H]); 413.7
C-H: CC(=O)Nc1oc(-c2[c]cccc2)cc1Br + hydrogen atom ([H]); 472.2
C-H: CC(=O)Nc1oc(-c2c[c]ccc2)cc1Br + hydrogen atom ([H]); 472.5
C-H: CC(=O)Nc1oc(-c2cc[c]cc2)cc1Br + hydrogen atom ([H]); 473.6
C-N: CC([NH])=O + Brc1[c]oc(-c2ccccc2)c1; 498.0
C-H: CC(=O)Nc1oc(-c2ccccc2)[c]c1Br + hydrogen atom ([H]); 505.0
C-C: CC(=O)Nc1o[c]cc1Br + phenyl radical ([c]1ccccc1); 533.8

### CSC=CC(=O)OCc1ccco1

C-S: methyl radical ([CH3]) + O=C(C=C[S])OCc1ccco1; 294.0
C-O: CSC=CC([O])=O + [CH2]c1ccco1; 304.3
C-H: CSC=CC(=O)O[CH]c1ccco1 + hydrogen atom ([H]); 362.0
C-S: C[S] + [CH]=CC(=O)OCc1ccco1; 368.5
C-H: [CH2]SC=CC(=O)OCc1ccco1 + hydrogen atom ([H]); 394.9
C-O: CSC=C[C]=O + [O]Cc1ccco1; 418.2
C-H: CS[C]=CC(=O)OCc1ccco1 + hydrogen atom ([H]); 442.8
C-C: [CH]=CSC + O=[C]OCc1ccco1; 448.7
C-C: [CH2]OC(=O)C=CSC + [c]1ccco1; 459.7
C-H: CSC=[C]C(=O)OCc1ccco1 + hydrogen atom ([H]); 473.1
C-H: CSC=CC(=O)OCc1cc[c]o1 + hydrogen atom ([H]); 500.5
C-H: CSC=CC(=O)OCc1c[c]co1 + hydrogen atom ([H]); 501.4
C-H: CSC=CC(=O)OCc1[c]cco1 + hydrogen atom ([H]); 504.5

### Cc1ccc(C=O)nn1

C-H: [CH2]c1ccc(C=O)nn1 + hydrogen atom ([H]); 381.6
C-H: Cc1ccc([C]=O)nn1 + hydrogen atom ([H]); 393.2
C-C: Cc1cc[c]nn1 + formyl radical ([CH]=O); 398.0
C-C: methyl radical ([CH3]) + O=Cc1cc[c]nn1; 430.2
C-H: Cc1[c]cc(C=O)nn1 + hydrogen atom ([H]); 465.4
C-H: Cc1c[c]c(C=O)nn1 + hydrogen atom ([H]); 474.6

### O=C(OCF)c1cccc(C2CC2)c1

C-O: [O]C(=O)c1cccc(C2CC2)c1 + [CH2]F; 386.8
C-O: O=[C]c1cccc(C2CC2)c1 + [O]CF; 391.9
C-H: O=C(OCF)c1cccc([C]2CC2)c1 + hydrogen atom ([H]); 406.0
C-H: O=C(O[CH]F)c1cccc(C2CC2)c1 + hydrogen atom ([H]); 418.9
C-C: O=[C]OCF + [c]1cccc(C2CC2)c1; 447.3
C-H: O=C(OCF)c1cccc(C2[CH]C2)c1 + hydrogen atom ([H]); 452.0
C-C: O=C(OCF)c1c[c]ccc1 + [CH]1CC1; 469.8
C-H: O=C(OCF)c1cc[c]c(C2CC2)c1 + hydrogen atom ([H]); 470.8
C-H: O=C(OCF)c1c[c]cc(C2CC2)c1 + hydrogen atom ([H]); 472.4
C-F: [CH2]OC(=O)c1cccc(C2CC2)c1 + fluorine atom ([F]); 474.6
C-H: O=C(OCF)c1[c]ccc(C2CC2)c1 + hydrogen atom ([H]); 476.9
C-H: O=C(OCF)c1[c]c(C2CC2)ccc1 + hydrogen atom ([H]); 477.1